Bond lengths and angles, calculated (isolated molecules, atoms numbered as in the SMILES, hydrogens last):

**O=[N+]([O-])C/N=C\c1ccncc1**

bond,length (Å)
O1=N2,1.218
N2-O3,1.220
N2-C4,1.505
C4-N5,1.437
N5=C6,1.275
C6-C7,1.484
C7:C8,1.394
C8:C9,1.388
C9:N10,1.335
N10:C11,1.334
C11:C12,1.391
C12:C7,1.393

angle,value (degrees)
O1-N2-O3,125.8
O1-N2-C4,117.2
O3-N2-C4,117.0
N2-C4-N5,109.1
C4-N5-C6,119.6
N5-C6-C7,129.6
C6-C7-C8,118.8
C6-C7-C12,123.2
C8-C7-C12,117.9
C7-C8-C9,118.9
C8-C9-N10,123.7
C9-N10-C11,117.0
N10-C11-C12,124.0
C11-C12-C7,118.5

**O=[N+]([O-])c1ccc(/C=N/CC2CC2)cc1**

bond,length (Å)
O1=N2,1.222
N2-O3,1.222
N2-C4,1.469
C4:C5,1.384
C5:C6,1.389
C6:C7,1.394
C7-C8,1.471
C8=N9,1.269
N9-C10,1.451
C10-C11,1.504
C11-C12,1.499
C12-C13,1.505
C7:C14,1.398
C14:C15,1.384
C15:C4,1.389
C13-C11,1.500

angle,value (degrees)
O1-N2-O3,124.8
O1-N2-C4,117.6
O3-N2-C4,117.6
N2-C4-C5,118.7
N2-C4-C15,118.8
C5-C4-C15,122.5
C4-C5-C6,118.2
C5-C6-C7,120.7
C6-C7-C8,119.3
C6-C7-C14,119.7
C8-C7-C14,121.0
C7-C8-N9,122.1
C8-N9-C10,117.2
N9-C10-C11,110.1

**O=[N+]([O-])c1ccc(/C=N\Cc2ccco2)cc1**

bond,length (Å)
O1=N2,1.222
N2-O3,1.222
N2-C4,1.469
C4:C5,1.386
C5:C6,1.387
C6:C7,1.398
C7-C8,1.488
C8=N9,1.273
N9-C10,1.460
C10-C11,1.485
C11:C12,1.355
C12:C13,1.433
C13:C14,1.353
C14:O15,1.362
C7:C16,1.397
C16:C17,1.389
C17:C4,1.386
O15:C11,1.365

angle,value (degrees)
O1-N2-O3,124.9
O1-N2-C4,117.5
O3-N2-C4,117.6
N2-C4-C5,118.7
N2-C4-C17,118.8
C5-C4-C17,122.4
C4-C5-C6,118.2
C5-C6-C7,120.9
C6-C7-C8,117.7
C6-C7-C16,119.4
C8-C7-C16,122.8
C7-C8-N9,130.0
C8-N9-C10,120.6
N9-C10-C11,110.6